Geometry, calculated (gas phase, Å, at the energy minimum)

CC(=O)[C@H]1C=CCC[C@@H]1C(C)(C)C, C12H20O:

33
C12H20O
H 2.3779 0.4013 -0.5405
H 0.1502 -0.6775 2.9960
C -0.4390 -0.0800 -1.0117
C -0.7467 -2.1913 -2.4630
C 1.2046 -1.7898 0.7405
C 1.0296 -0.1740 2.5918
H -1.0665 -0.1669 1.0100
C -0.2328 0.2896 0.4664
H 2.0864 -2.1963 1.2379
H 0.3325 -2.3497 1.0764
C -0.3338 1.8044 0.6541
H -1.4031 -3.0469 -2.5854
C 1.0726 -0.3008 1.0669
C -1.6928 2.3291 0.2153
H 1.3333 -1.9634 -0.3292
H 0.4344 2.3032 0.0578
H -2.6782 2.4816 -1.7788
O -1.8440 -1.9245 -0.3710
H 0.5179 -0.0957 -1.5449
H -0.8296 -1.5257 -3.3218
C -1.9759 1.9033 -1.1915
H 1.9146 -0.6375 3.0301
H -1.5827 0.6116 -2.7850
H 0.2895 -2.5300 -2.4179
H 3.2132 -0.0651 0.9369
H -0.1571 2.0682 1.6959
C -1.3688 0.8572 -1.7508
H 1.0091 0.8647 2.9180
C 2.3174 0.4221 0.5490
H -2.4769 1.9595 0.8834
H 2.3424 1.4630 0.8693
H -1.7181 3.4180 0.2821
C -1.0797 -1.4619 -1.1865

Rotational constants (GHz): 0.915, 0.780, 0.522

CC(C)(C)[C@H]1CO[C@H](C(F)F)O1, C8H14F2O2:

26
C8H14F2O2
H -0.3388 2.1444 -1.1942
H -2.5194 0.2497 1.2004
C -1.1724 0.2639 -0.5049
H 0.0260 -2.1740 -0.0509
O 1.6736 -1.5260 1.0235
C 0.0202 -0.0432 0.3958
O 1.2418 0.2950 -0.2728
H -0.0624 0.5538 1.3094
C 2.2578 -0.4628 0.3092
H -1.8948 -0.1294 -2.4923
F 2.2858 1.0079 2.1584
C -1.2407 1.7767 -0.7077
C -1.0527 -0.4206 -1.8641
H -0.1328 -0.1261 -2.3655
H 3.7732 -0.2801 1.8615
H -3.3185 0.0603 -0.3603
C 0.2715 -1.4942 0.7670
H 2.9167 -0.8274 -0.4840
H -1.0674 -1.5071 -1.7797
C 3.0894 0.3485 1.2921
H -2.0988 2.0334 -1.3298
H -1.3477 2.2920 0.2480
H -0.2436 -1.8023 1.6725
C -2.4334 -0.2114 0.2151
F 3.8062 1.2742 0.6107
H -2.4387 -1.2950 0.3425

Rotational constants (GHz): 1.681, 0.578, 0.533

CC(C)(C)[C@H]1CO[C@@H](C(F)F)O1, C8H14F2O2:

26
C8H14F2O2
C -0.8407 1.4296 -1.6903
C -0.6547 -1.1797 1.2179
H 1.9056 -1.8702 1.9606
H 1.5631 0.9883 -0.3282
H -0.6847 2.4544 -2.0377
H 1.4456 -0.7248 -1.9902
H -0.7771 -1.9574 0.4649
C 0.7968 0.6011 2.1789
C 0.4983 -0.3945 -1.5746
H 1.7213 1.1717 2.0768
H -0.6415 -1.6654 2.1941
F -2.5250 -0.2228 -1.5867
O -0.0477 0.5779 -2.4641
H -0.0363 1.3018 2.2020
C 1.8337 -1.3440 1.0088
C 0.6456 0.3900 -0.2826
H 1.7358 -2.0925 0.2212
C 0.6390 -0.3916 1.0282
H -0.1824 -1.2388 -1.4674
H 0.8289 0.0710 3.1311
H 2.7681 -0.8020 0.8535
O -0.4768 1.2790 -0.3413
H -1.5218 -0.5236 1.1728
C -2.3219 1.0987 -1.8036
F -2.7520 1.3808 -3.0558
H -2.9195 1.6631 -1.0884

Rotational constants (GHz): 1.890, 0.565, 0.542

O=C1N[C@H](CCl)[C@@H]1C1CCC1, C8H12ClNO:

23
C8H12ClNO
C 0.2162 -1.8176 -0.7444
H 1.6710 0.5062 0.4348
C 0.4137 -2.2491 0.6850
H -0.1116 0.4372 2.1695
H 0.9675 -0.1064 -1.9183
H -0.2873 2.3264 -1.0329
C 0.6670 0.6970 0.0481
N -1.1811 -1.7204 -1.1571
Cl -0.0423 -3.9693 0.8637
H 1.4048 2.7245 -0.6477
C -0.3140 0.9392 1.2253
C 0.0152 2.4441 1.1281
H -1.3431 0.7426 0.9234
H -0.2184 -1.6856 1.3628
O -1.9767 0.3806 -1.8694
H 0.8334 2.7129 1.7945
C 0.3356 -0.2898 -1.0481
H -1.8899 -2.4228 -1.2910
H 1.4548 -2.1626 0.9845
C -1.1461 -0.3862 -1.4577
H 0.8163 -2.4436 -1.4056
H -0.8017 3.1476 1.2623
C 0.5167 2.1950 -0.3099

Rotational constants (GHz): 1.588, 0.586, 0.482

Cc1ccc([C@H](C=O)c2ccccc2)cc1, C15H14O:

30
C15H14O
C -1.3332 1.2872 0.9946
C -0.7605 1.7613 -0.1854
H -1.0040 0.6825 -2.0211
C 0.1798 -0.5464 -0.7423
H -0.2966 3.5275 -1.3225
H -0.2864 -3.8458 -1.3890
H -1.1851 5.0887 0.3536
C 1.5122 -4.4451 0.5666
C -1.2300 4.0248 0.5388
H -2.1924 4.2294 2.4475
C 1.5186 -1.9297 0.7234
H 2.2286 -2.0083 1.5368
C 1.0331 -3.0921 0.1231
H -1.0181 -1.6236 -2.1543
C -1.7961 3.5430 1.7129
H -1.3745 0.2227 1.1796
H 1.8418 1.5865 -1.2957
O 0.9963 1.7177 -3.1163
C 1.1004 -0.6751 0.3000
C -0.2392 0.8124 -1.2529
C -0.7198 3.1395 -0.4047
H 0.7703 -5.2131 0.3565
C 0.9630 1.4268 -1.9472
C 0.1116 -2.9591 -0.9127
C -0.3052 -1.7040 -1.3440
C -1.8503 2.1714 1.9348
H 1.7240 -4.4559 1.6343
H 2.4302 -4.7190 0.0452
H 1.4764 0.2091 0.7985
H -2.2949 1.7868 2.8419

Rotational constants (GHz): 0.961, 0.320, 0.263

CCCN(C)C(=O)CO, C6H13NO2:

22
C6H13NO2
C 0.5111 -0.7919 1.9994
H -1.2700 -1.7484 1.2533
C -1.1717 0.2151 0.3857
C -0.9396 -0.7497 1.5443
H -1.5839 -0.4413 2.3693
H -1.8389 -1.5296 -1.4316
O 1.2980 0.1870 -2.2387
C 0.6269 0.5595 -1.2818
C 0.9896 1.8868 -0.6202
H 0.1286 2.5608 -0.6592
O 2.0788 2.4509 -1.2888
H 0.6499 -1.5245 2.7920
H -2.2334 0.2324 0.1277
C -0.7570 -1.4038 -1.4420
H -0.8984 1.2234 0.6858
H 0.8284 0.1779 2.3834
H 2.2865 1.8156 -1.9916
H 1.1755 -1.0597 1.1774
N -0.4228 -0.1433 -0.8063
H -0.3952 -1.3866 -2.4640
H 1.2366 1.7182 0.4315
H -0.2988 -2.2489 -0.9255

Rotational constants (GHz): 2.256, 1.113, 0.889